Geometry and vibrations of C1CC[C@@H]2CCCSC[C@@H]2CC1, C11H20S, calculated (gas phase, Å, at the energy minimum)

Vibrational wavenumbers, cm⁻¹: 85, 103, 152, 203, 230, 242, 267, 293, 324, 328, 342, 399, 411, 466, 501, 529, 568, 677, 720, 761, 799, 824, 844, 850, 876, 895, 910, 942, 976, 984, 999, 1040, 1050, 1074, 1090, 1095, 1113, 1128, 1145, 1181, 1189, 1216, 1233, 1238, 1249, 1273, 1285, 1303, 1309, 1327, 1340, 1346, 1366, 1374, 1376, 1388, 1392, 1393, 1402, 1407, 1413, 1461, 1466, 1485, 1488, 1490, 1493, 1498, 1503, 1509, 3007, 3010, 3014, 3015, 3016, 3017, 3018, 3025, 3028, 3032, 3037, 3055, 3056, 3059, 3061, 3067, 3070, 3072, 3092, 3098
Zero-point energy: 8.026 eV
Entropy at 298.15 K (vibrations below 60 cm^-1 counted as 60): 431.8 J/(mol K)
Rotational constants (GHz): 1.514, 0.530, 0.446

32
C11H20S
C 2.63 1.54 0.50
C 1.90 0.78 1.61
C 1.28 -0.53 1.14
C -0.16 -0.46 0.61
C -0.50 -1.80 -0.06
C -1.90 -2.33 0.23
C -3.05 -1.63 -0.49
S -3.19 0.14 -0.18
C -1.71 0.70 -1.07
C -0.42 0.78 -0.25
C 0.73 1.15 -1.20
C 1.74 2.12 -0.58
H 3.22 2.35 0.94
H 3.35 0.85 0.05
H 2.62 0.56 2.40
H 1.14 1.42 2.07
H 1.92 -0.95 0.36
H 1.29 -1.26 1.95
H -0.82 -0.37 1.48
H 0.21 -2.55 0.30
H -0.33 -1.74 -1.14
H -2.08 -2.29 1.30
H -1.95 -3.39 -0.06
H -2.96 -1.77 -1.57
H -4.00 -2.05 -0.18
H -1.58 0.04 -1.93
H -1.95 1.69 -1.46
H -0.55 1.62 0.44
H 0.31 1.63 -2.09
H 1.23 0.25 -1.56
H 1.18 2.97 -0.18
H 2.38 2.53 -1.37